**Geometry and vibrations of C[C@H](Oc1ccc2ncncc2c1)C(F)(F)F, C11H9F3N2O, computed (gas phase, Å, at the energy minimum)**

Harmonic vibrations (cm^-1): 34, 46, 66, 106, 125, 175, 182, 209, 254, 273, 289, 346, 383, 413, 454, 481, 493, 498, 534, 548, 582, 587, 655, 662, 682, 771, 792, 798, 828, 848, 861, 919, 942, 949, 984, 994, 1001, 1051, 1099, 1134, 1146, 1154, 1199, 1208, 1229, 1240, 1268, 1289, 1327, 1354, 1364, 1394, 1417, 1423, 1432, 1461, 1472, 1503, 1514, 1533, 1616, 1625, 1672, 3058, 3064, 3147, 3150, 3152, 3194, 3200, 3202, 3218
Zero-point energy: 119.0 kcal/mol
Entropy at 298.15 K (vibrations below 60 cm^-1 counted as 60): 494.2 J/(mol K)
Rotational constants (GHz): 1.331, 0.209, 0.194

26
C11H9F3N2O
C -1.2129 -0.8252 -2.5960
C 0.1254 -0.1481 -2.3784
O 0.0190 0.9706 -1.5215
C 0.0388 0.7528 -0.1779
C -0.0303 1.9432 0.5931
C -0.0104 1.8989 1.9572
C 0.0776 0.6498 2.6218
N 0.0970 0.6083 3.9804
C 0.1728 -0.5822 4.5248
N 0.2346 -1.7803 3.8872
C 0.2192 -1.7352 2.5754
C 0.1407 -0.5262 1.8498
C 0.1192 -0.4721 0.4338
C 0.6900 0.4025 -3.6774
F -0.1154 1.3060 -4.2330
F 0.8520 -0.5949 -4.5555
F 1.8776 0.9739 -3.4905
H -1.1003 -1.6981 -3.2349
H -1.9076 -0.1293 -3.0604
H -1.6258 -1.1406 -1.6412
H 0.8780 -0.8445 -2.0016
H -0.0953 2.8809 0.0602
H -0.0602 2.7977 2.5538
H 0.1888 -0.6281 5.6051
H 0.2688 -2.6813 2.0462
H 0.1586 -1.3985 -0.1203